Calculated bonds broken and formed (gas phase, 298.15 K, bond dissociation enthalpies in kcal/mol, from a machine-learned potential, ±0.5 kcal/mol)

CCN1CCC(Br)CC1=O + ClCl → CCN1CCC(Cl)(Br)CC1=O + Cl
Broken: C-H in CCN1CCC(Br)CC1=O 97.8, Cl-Cl in ClCl 57.8
Formed: C-Cl in CCN1CCC(Cl)(Br)CC1=O 80.4, H-Cl in Cl 103.0
ΔH = 155.6 - 183.4 = -27.8 kcal/mol